## Computed tautomers (isolated molecules, 298.15 K, ±2 kJ/mol)

tautomer A: tautomer B | ΔH (A to B) (kJ/mol) | ΔG (A to B) (kJ/mol) | B at equilibrium (%)
NC(=O)C1CCC(CO)CC1: NC(O)=C1CCC(CO)CC1 | 100.9 | 103.9 | <1
NC(=O)C1CCC(CO)CC1: N=C(O)C1CCC(CO)CC1 | 48.4 | 52.1 | <1